Computed geometry (isolated molecules, Å, at the energy minimum)

C=C[C@H](O)C[C@@H](C=C)C(C)=O, C9H14O2

Rotational constants (GHz): 1.756, 0.671, 0.554

25
C=C[C@H](O)C[C@@H](C=C)C(C)=O C9H14O2
C -1.7244 -1.9480 -2.9659
C -1.9465 -1.4268 -1.7621
C -1.1461 -0.3110 -1.1536
O -0.0774 0.1171 -1.9793
C -0.6626 -0.6975 0.2429
C 0.2042 0.3886 0.8730
C 0.4128 0.1464 2.3420
C 0.1353 1.0337 3.2958
C 1.5931 0.4292 0.2348
C 2.2221 1.7852 0.1021
O 2.1589 -0.5891 -0.1022
H -0.9427 -1.5638 -3.6052
H -2.3291 -2.7613 -3.3383
H -2.7478 -1.8163 -1.1431
H -1.7894 0.5692 -1.0614
H 0.5920 -0.5749 -1.9763
H -1.5324 -0.8850 0.8750
H -0.0880 -1.6250 0.1902
H -0.2648 1.3673 0.7425
H 0.8307 -0.8202 2.6028
H -0.2775 2.0050 3.0554
H 0.3081 0.8103 4.3384
H 3.2630 1.6926 -0.1909
H 2.1370 2.3323 1.0410
H 1.6715 2.3417 -0.6575

Cl[C@H]1NC[C@H](CCCc2cncs2)C[C@H]1Br, C11H16BrClN2S

Rotational constants (GHz): 0.721, 0.136, 0.123

32
Cl[C@H]1NC[C@H](CCCc2cncs2)C[C@H]1Br C11H16BrClN2S
Cl 1.5631 3.3426 -2.7151
C 0.5027 1.8490 -2.9434
N 1.1870 0.6406 -2.6685
C 1.6515 0.4990 -1.2880
C 0.4634 0.5301 -0.3307
C -0.3672 -0.7501 -0.4605
C -1.6418 -0.7827 0.3766
C -1.4072 -0.5668 1.8747
C -0.4660 -1.5618 2.4748
C 0.7339 -1.3402 3.0844
N 1.4104 -2.4471 3.5386
C 0.7273 -3.5198 3.2740
S -0.7691 -3.2574 2.4611
C -0.3370 1.8181 -0.5743
C -0.7175 1.9221 -2.0372
Br -1.7772 3.5116 -2.3810
H 0.2220 1.8981 -3.9899
H 1.9343 0.4903 -3.3303
H 2.3558 1.2961 -1.0267
H 2.1710 -0.4554 -1.2097
H 0.8699 0.5787 0.6826
H 0.2709 -1.5891 -0.1697
H -0.6222 -0.9125 -1.5090
H -2.1304 -1.7489 0.2308
H -2.3501 -0.0296 0.0250
H -0.9926 0.4270 2.0543
H -2.3656 -0.6015 2.3958
H 1.1663 -0.3619 3.2318
H 1.0483 -4.5163 3.5331
H -1.2363 1.8513 0.0390
H 0.2695 2.6855 -0.3104
H -1.3669 1.1009 -2.3324

Cl[C@H]1NC[C@H](CCCc2cncs2)C[C@@H]1Br, C11H16BrClN2S

Rotational constants (GHz): 0.579, 0.135, 0.121

32
Cl[C@H]1NC[C@H](CCCc2cncs2)C[C@@H]1Br C11H16BrClN2S
Cl -2.7757 2.3333 -4.0993
C -1.8412 1.3479 -2.9491
N -0.4553 1.7387 -3.0528
C 0.3938 1.0315 -2.0996
C -0.0496 1.1707 -0.6457
C 0.8503 0.3437 0.2661
C 0.5733 0.5159 1.7527
C 1.5068 -0.3281 2.6245
C 1.3777 -1.7954 2.3670
C 2.3106 -2.6622 1.8790
N 1.9101 -3.9653 1.7023
C 0.6663 -4.0955 2.0523
S -0.0938 -2.6552 2.6161
C -1.5150 0.7479 -0.5438
C -2.3834 1.5085 -1.5355
Br -4.2118 0.8440 -1.4094
H -1.9420 0.3082 -3.2628
H -0.3810 2.7419 -2.9290
H 0.3901 -0.0284 -2.3730
H 1.4140 1.3925 -2.2291
H 0.0326 2.2281 -0.3652
H 0.7484 -0.7121 -0.0032
H 1.8937 0.6113 0.0691
H 0.6859 1.5666 2.0293
H -0.4591 0.2398 1.9780
H 2.5447 -0.0480 2.4338
H 1.3087 -0.1176 3.6767
H 3.3241 -2.3850 1.6315
H 0.1227 -5.0260 2.0058
H -1.9098 0.9039 0.4590
H -1.5931 -0.3232 -0.7562
H -2.4429 2.5676 -1.2893

Cl[C@H]1NC[C@@H](CCCc2cncs2)C[C@@H]1Br, C11H16BrClN2S

Rotational constants (GHz): 0.523, 0.150, 0.137

32
Cl[C@H]1NC[C@@H](CCCc2cncs2)C[C@@H]1Br C11H16BrClN2S
Cl 0.4400 -2.0785 3.5923
C 2.0273 -1.5446 2.7323
N 2.2600 -2.2259 1.5347
C 1.2991 -1.9876 0.4641
C 1.2491 -0.5056 0.1197
C 0.2146 -0.2543 -0.9723
C 0.2942 1.1364 -1.5871
C -0.8468 1.4108 -2.5696
C -2.1936 1.3846 -1.9193
C -3.2565 0.5729 -2.1853
N -4.3745 0.7422 -1.4036
C -4.1658 1.6836 -0.5338
S -2.6103 2.4217 -0.6082
C 0.9317 0.2857 1.3865
C 1.8728 -0.0485 2.5299
Br 3.6539 0.7012 2.1985
H 2.7839 -1.7819 3.4704
H 2.4410 -3.2059 1.6867
H 0.2943 -2.3293 0.7458
H 1.6206 -2.5617 -0.4039
H 2.2390 -0.2117 -0.2411
H 0.3466 -0.9942 -1.7683
H -0.7859 -0.4193 -0.5606
H 1.2476 1.2500 -2.1071
H 0.2734 1.8990 -0.8051
H -0.8461 0.6561 -3.3591
H -0.6866 2.3763 -3.0524
H -3.2642 -0.1788 -2.9602
H -4.8949 2.0032 0.1938
H 0.9566 1.3594 1.2077
H -0.0799 0.0293 1.7169
H 1.5592 0.4156 3.4578

COC[C@](C)([C@H]1CC[C@H](OC)[C@@]2(Br)CCCC[C@@H]12)C(C)(C)C, C19H35BrO2

Rotational constants (GHz): 0.319, 0.180, 0.163

57
COC[C@](C)([C@H]1CC[C@H](OC)[C@@]2(Br)CCCC[C@@H]12)C(C)(C)C C19H35BrO2
C -1.2420 -0.4519 -3.8410
O -0.8049 0.1060 -2.6254
C -1.8925 0.3607 -1.7592
C -1.4021 0.9469 -0.4333
C -0.8034 2.3262 -0.7463
C -0.3598 0.0085 0.2786
C -0.4839 -1.4847 -0.0388
C 0.2446 -2.2901 1.0336
C 1.7142 -1.9135 1.0528
O 2.4680 -2.5866 2.0386
C 2.6596 -3.9550 1.7617
C 1.9718 -0.4142 1.2106
Br 1.4683 0.1291 3.0527
C 3.4757 -0.1281 1.0407
C 3.7199 1.2421 0.4289
C 3.1224 1.3029 -0.9857
C 1.8702 0.4203 -1.1089
C 1.1228 0.4305 0.2325
C -2.6556 1.1378 0.5193
C -2.2934 2.0362 1.7093
C -3.8397 1.7981 -0.2033
C -3.1850 -0.1864 1.0869
H -1.7392 -1.4136 -3.6768
H -1.9391 0.2165 -4.3562
H -0.3656 -0.6042 -4.4650
H -2.4541 -0.5674 -1.6012
H -2.5670 1.0726 -2.2468
H -0.0327 2.2503 -1.5083
H -1.5715 2.9969 -1.1303
H -0.3671 2.7942 0.1324
H -0.5970 0.0933 1.3405
H -1.5253 -1.7970 -0.0667
H -0.0638 -1.6978 -1.0244
H 0.1478 -3.3580 0.8325
H -0.1883 -2.0977 2.0182
H 2.1301 -2.1699 0.0653
H 3.3618 -4.3305 2.5006
H 1.7309 -4.5246 1.8376
H 3.0807 -4.0994 0.7609
H 3.8851 -0.8926 0.3730
H 3.9828 -0.2480 1.9939
H 4.7886 1.4541 0.4015
H 3.2708 2.0039 1.0692
H 2.8652 2.3355 -1.2295
H 3.8670 0.9837 -1.7170
H 2.1553 -0.6009 -1.3706
H 1.2313 0.7595 -1.9167
H 1.1723 1.4537 0.6070
H -3.1135 2.0247 2.4285
H -1.3946 1.7014 2.2282
H -2.1432 3.0696 1.4008
H -3.5606 2.7221 -0.7078
H -4.6065 2.0463 0.5317
H -4.2968 1.1313 -0.9340
H -3.4850 -0.8815 0.3028
H -4.0705 0.0222 1.6891
H -2.4635 -0.6835 1.7338

COC[C@](C)([C@H]1CC[C@@H](OC)[C@]2(Br)CCCC[C@@H]12)C(C)(C)C, C19H35BrO2

Rotational constants (GHz): 0.341, 0.176, 0.148

57
COC[C@](C)([C@H]1CC[C@@H](OC)[C@]2(Br)CCCC[C@@H]12)C(C)(C)C C19H35BrO2
C -2.8698 -3.4032 -0.3031
O -1.7939 -2.5712 0.0625
C -2.2324 -1.5110 0.8849
C -1.1091 -0.5139 1.2284
C -1.8973 0.6221 1.9073
C -0.4485 -0.0756 -0.1240
C -1.4257 0.1688 -1.2838
C -0.6750 0.0013 -2.6144
C 0.7903 0.4479 -2.5376
O 1.3165 0.8346 -3.7875
C 1.4041 -0.2383 -4.6976
C 0.9673 1.5756 -1.5418
Br -0.2430 3.0532 -2.1517
C 2.3628 2.1885 -1.5366
C 2.4887 3.3146 -0.5135
C 1.9581 2.9217 0.8634
C 0.5784 2.2563 0.8275
C 0.6370 1.0517 -0.1170
C -0.0752 -1.2040 2.2193
C -0.8139 -1.9925 3.3126
C 0.8421 -0.2199 2.9576
C 0.8535 -2.1942 1.5008
H -3.3463 -3.8441 0.5781
H -3.6265 -2.8432 -0.8627
H -2.4731 -4.1959 -0.9310
H -3.0423 -0.9695 0.3835
H -2.6647 -1.9117 1.8052
H -2.6750 0.2138 2.5555
H -2.3929 1.2330 1.1520
H -1.2888 1.2801 2.5145
H 0.0917 -0.9713 -0.4349
H -2.2320 -0.5566 -1.2817
H -1.8751 1.1581 -1.2165
H -0.7090 -1.0504 -2.9049
H -1.1573 0.5814 -3.4018
H 1.4059 -0.3803 -2.1485
H 1.9230 0.1338 -5.5760
H 0.4182 -0.6027 -4.9950
H 1.9727 -1.0709 -4.2696
H 2.6108 2.5397 -2.5358
H 3.0592 1.3780 -1.2929
H 1.9386 4.1810 -0.8800
H 3.5348 3.6143 -0.4350
H 1.9288 3.8007 1.5094
H 2.6567 2.2169 1.3276
H -0.1878 2.9611 0.5054
H 0.3303 1.9523 1.8349
H 1.5693 0.5345 0.1490
H -1.5771 -1.3914 3.8088
H -1.2800 -2.8955 2.9207
H -0.0960 -2.3029 4.0721
H 1.4893 -0.7923 3.6237
H 0.2917 0.4882 3.5762
H 1.4902 0.3331 2.2832
H 0.2978 -2.9067 0.8976
H 1.4246 -2.7449 2.2507
H 1.5750 -1.6821 0.8628